Computed conformers (isolated molecules, atoms numbered as in the SMILES, hydrogens last, machine-learned potential, ±0.004 eV)

**C#CCS[C@@H]1CC[C@H](Cc2nncs2)[C@@H]1B(O)O**

conformer: shape | relative energy (eV)
1: C2-C3-S4-C5 178°; C3-S4-C5-C6 179°; C7-C8-C9-C10 64°; C8-C9-C10-N11 -106°; C8-C15-B16-O17 57° | 0.000
2: C2-C3-S4-C5 -56°; C3-S4-C5-C6 -58°; C7-C8-C9-C10 66°; C8-C9-C10-N11 85°; C8-C15-B16-O17 143° | 0.007
3: C2-C3-S4-C5 56°; C3-S4-C5-C6 -180°; C7-C8-C9-C10 177°; C8-C9-C10-N11 -74°; C8-C15-B16-O17 141° | 0.046
4: C2-C3-S4-C5 57°; C3-S4-C5-C6 -179°; C7-C8-C9-C10 65°; C8-C9-C10-N11 89°; C8-C15-B16-O17 137° | 0.053
5: C2-C3-S4-C5 176°; C3-S4-C5-C6 174°; C7-C8-C9-C10 -67°; C8-C9-C10-N11 -120°; C8-C15-B16-O17 -105°; hydrogen bond O18-H···N11 2.23 Å | 0.247

**C#CCS[C@@H]1CC[C@H](Cc2nncs2)[C@H]1B(O)O**

1: C2-C3-S4-C5 50°; C3-S4-C5-C6 174°; C7-C8-C9-C10 -179°; C8-C9-C10-N11 95°; C8-C15-B16-O17 76° | 0.000
2: C2-C3-S4-C5 170°; C3-S4-C5-C6 -174°; C7-C8-C9-C10 -180°; C8-C9-C10-N11 96°; C8-C15-B16-O17 76° | 0.063
3: C2-C3-S4-C5 -55°; C3-S4-C5-C6 -63°; C7-C8-C9-C10 -177°; C8-C9-C10-N11 -63°; C8-C15-B16-O17 60° | 0.127
4: C2-C3-S4-C5 -79°; C3-S4-C5-C6 -180°; C7-C8-C9-C10 -166°; C8-C9-C10-N11 103°; C8-C15-B16-O17 49° | 0.127
5: C2-C3-S4-C5 -57°; C3-S4-C5-C6 -64°; C7-C8-C9-C10 59°; C8-C9-C10-N11 -112°; C8-C15-B16-O17 -119° | 0.244

**C#CCSCOc1cncnc1F**

1: C2-C3-S4-C5 -60°; C3-S4-C5-O6 -65°; S4-C5-O6-C7 -73°; C5-O6-C7-C8 -1° | 0.000
2: C2-C3-S4-C5 61°; C3-S4-C5-O6 64°; S4-C5-O6-C7 51°; C5-O6-C7-C8 -142° | 0.008
3: C2-C3-S4-C5 -56°; C3-S4-C5-O6 -66°; S4-C5-O6-C7 175°; C5-O6-C7-C8 7° | 0.047
4: C2-C3-S4-C5 -81°; C3-S4-C5-O6 57°; S4-C5-O6-C7 65°; C5-O6-C7-C8 12° | 0.050

**C#CCSc1c(Cl)ccc2c(CCC3CCC3)c(C)ccc12**

1: C2-C3-S4-C5 -55°; C3-S4-C5-C6 -75°; C10-C11-C12-C13 71°; C11-C12-C13-C14 56°; C12-C13-C14-C15 180° | 0.000
2: C2-C3-S4-C5 59°; C3-S4-C5-C6 75°; C10-C11-C12-C13 -83°; C11-C12-C13-C14 178°; C12-C13-C14-C15 -174° | 0.005
3: C2-C3-S4-C5 60°; C3-S4-C5-C6 74°; C10-C11-C12-C13 82°; C11-C12-C13-C14 -178°; C12-C13-C14-C15 68° | 0.006
4: C2-C3-S4-C5 -60°; C3-S4-C5-C6 -75°; C10-C11-C12-C13 84°; C11-C12-C13-C14 177°; C12-C13-C14-C15 -66° | 0.007
5: C2-C3-S4-C5 61°; C3-S4-C5-C6 76°; C10-C11-C12-C13 75°; C11-C12-C13-C14 74°; C12-C13-C14-C15 74° | 0.030